Conformers, computed (isolated molecules, atoms numbered as in the SMILES, hydrogens last, ±0.1 kcal/mol)

C=CC1=C[C@@H]([S@](C)=O)C1:

conformer,shape,energy above the lowest (kcal/mol)
1,C1-C2-C3-C4 180°; C4-C5-S6-C7 -74°,0.00
2,C1-C2-C3-C4 179°; C4-C5-S6-C7 41°,0.79
3,C1-C2-C3-C4 -5°; C4-C5-S6-C7 -74°,2.63
4,C1-C2-C3-C4 -2°; C4-C5-S6-C7 41°,3.49

C=CC1=C[C@@H](c2ccc([N+](=O)[O-])cc2)C1:

conformer,shape,energy above the lowest (kcal/mol)
1,C1-C2-C3-C4 180°; C4-C5-C6-C7 40°; C8-C9-N10-O11 179°,0.00
2,C1-C2-C3-C4 6°; C4-C5-C6-C7 38°; C8-C9-N10-O11 0°,2.72
3,C1-C2-C3-C4 -12°; C4-C5-C6-C7 -143°; C8-C9-N10-O11 180°,2.72
4,C1-C2-C3-C4 -20°; C4-C5-C6-C7 -143°; C8-C9-N10-O11 0°,2.73

C=C[C@@H]1C=C(C#N)C1:

conformer,shape,energy above the lowest (kcal/mol)
1,C1-C2-C3-C4 -130°,0.00
2,C1-C2-C3-C4 -3°,0.31

C=C[C@@H]1C=C(C(=C)C)C1:

conformer,shape,energy above the lowest (kcal/mol)
1,C1-C2-C3-C4 -130°; C4-C5-C6-C7 -179°,0.00
2,C1-C2-C3-C4 -4°; C4-C5-C6-C7 180°,0.33
3,C1-C2-C3-C4 -130°; C4-C5-C6-C7 0°,3.12
4,C1-C2-C3-C4 -4°; C4-C5-C6-C7 11°,3.40

C=C[C@@H]1C=C(C(=O)OC)C1:

conformer,shape,energy above the lowest (kcal/mol)
1,C1-C2-C3-C4 -130°; C4-C5-C6-O7 -179°; C5-C6-O8-C9 -180°,0.00
2,C1-C2-C3-C4 -130°; C4-C5-C6-O7 1°; C5-C6-O8-C9 -180°,0.22

C=C[C@@H]1C=C(C2CCC2)C1:

conformer,shape,energy above the lowest (kcal/mol)
1,C1-C2-C3-C4 -131°; C4-C5-C6-C7 -128°,0.00
2,C1-C2-C3-C4 -130°; C4-C5-C6-C7 -4°,0.14
3,C1-C2-C3-C4 -2°; C4-C5-C6-C7 127°,0.33
4,C1-C2-C3-C4 -131°; C4-C5-C6-C7 130°,0.70